# Calculated geometry and vibrations (gas phase, Å, at the energy minimum)

## c1ccc([C@@H](c2ccncc2)[C@@H]2CO2)cc1, C14H13NO

Vibrational wavenumbers, cm⁻¹: 32, 42, 61, 97, 105, 156, 222, 249, 283, 294, 377, 384, 411, 439, 493, 580, 614, 627, 674, 691, 711, 753, 771, 792, 817, 857, 869, 876, 893, 901, 932, 978, 985, 987, 1006, 1006, 1009, 1018, 1050, 1078, 1095, 1100, 1105, 1115, 1168, 1174, 1178, 1203, 1209, 1216, 1246, 1266, 1275, 1302, 1325, 1344, 1373, 1375, 1432, 1447, 1488, 1529, 1531, 1532, 1607, 1632, 1644, 1652, 3030, 3115, 3125, 3167, 3168, 3173, 3184, 3187, 3193, 3203, 3206, 3210, 3213
Zero-point energy: 6.438 eV
Entropy at 298.15 K (vibrations below 60 cm^-1 counted as 60): 476.6 J/(mol K)
Rotational constants (GHz): 0.835, 0.406, 0.334

29
c1ccc([C@@H](c2ccncc2)[C@@H]2CO2)cc1
C 0.9329 2.5982 -2.4565
H 2.0665 0.9196 -1.7535
C 0.7828 0.3350 0.5794
O -1.0139 0.6053 2.3223
H 1.1261 -4.2025 -0.4390
C 0.4779 1.4510 -0.3971
C 1.0086 -2.1120 0.0291
H -1.2769 -4.3901 -1.0039
C -1.6809 -2.3165 -0.6116
H 0.0574 -0.0888 4.0213
C -0.0907 -0.2804 2.9667
C -0.5689 2.3494 -0.2130
C 1.2415 1.5909 -1.5539
H 1.8704 0.2166 0.6050
C 0.3718 0.7023 1.9900
C 0.1980 -0.9815 0.1141
C -0.7981 3.3245 -1.1793
H -1.7918 -0.2239 -0.1552
H -2.7302 -2.3906 -0.8599
H -1.2036 2.2960 0.6601
C -1.1534 -1.0936 -0.2149
H -1.6094 4.0295 -1.0516
N -0.0720 3.4640 -2.2893
H 1.5188 2.7198 -3.3585
H -0.1812 -1.3173 2.6686
C 0.4834 -3.3360 -0.3737
H 0.8405 1.6062 2.3671
C -0.8649 -3.4408 -0.6922
H 2.0594 -2.0343 0.2793

## CC(C)(C)CC(=O)Oc1ccccc1, C12H16O2

Vibrational wavenumbers, cm⁻¹: 28, 32, 52, 66, 129, 174, 227, 247, 277, 281, 292, 309, 359, 394, 401, 417, 420, 443, 508, 545, 622, 647, 701, 736, 764, 807, 834, 842, 912, 927, 935, 953, 956, 963, 969, 981, 1002, 1021, 1044, 1058, 1070, 1095, 1144, 1172, 1184, 1228, 1235, 1260, 1280, 1320, 1323, 1348, 1362, 1404, 1409, 1434, 1480, 1486, 1490, 1491, 1493, 1512, 1516, 1523, 1530, 1643, 1648, 1809, 3024, 3026, 3032, 3060, 3100, 3101, 3104, 3106, 3110, 3120, 3129, 3186, 3195, 3204, 3212, 3222
Zero-point energy: 6.949 eV
Entropy at 298.15 K (vibrations below 60 cm^-1 counted as 60): 489.4 J/(mol K)
Rotational constants (GHz): 1.822, 0.337, 0.315

30
CC(C)(C)CC(=O)Oc1ccccc1
C -0.5098 -3.0143 2.7810
H -1.7710 1.8099 -1.1022
C -1.0358 2.5497 -1.4130
O 0.7393 -0.9828 0.0239
H 1.3990 3.2775 -2.4748
C 0.8221 0.8420 -1.4669
C 1.3516 3.2579 -1.3853
H 0.1055 3.1540 1.0194
H -1.4311 -4.9489 2.6624
H 2.3540 3.0601 -1.0033
H -0.3810 1.4604 1.0056
C -0.9959 -4.1296 2.1088
C 0.3602 2.2025 -0.9016
H 1.0470 4.2475 -1.0433
H -1.2979 -5.0539 0.1942
C 0.0234 -0.3084 -0.9228
H -0.5623 -2.9635 3.8592
H 1.8738 0.6875 -1.2301
C 0.3570 2.1689 0.6253
H 0.4308 -1.0789 2.5683
C -0.3616 -3.1411 -0.0013
H -1.3395 3.5242 -1.0285
C 0.0458 -1.9562 2.0687
C 0.1116 -2.0342 0.6874
O -1.0986 -0.5954 -1.2361
C -0.9201 -4.1891 0.7205
H -1.0470 2.5968 -2.5029
H 0.6981 0.8478 -2.5501
H -0.3024 -3.1737 -1.0782
H 1.3346 1.8835 1.0160

## COCC(=O)Oc1ccccc1, C9H10O3

Vibrational wavenumbers, cm⁻¹: 27, 47, 63, 93, 140, 186, 251, 273, 324, 392, 417, 433, 502, 574, 598, 623, 699, 718, 779, 831, 841, 908, 946, 976, 982, 1003, 1021, 1044, 1045, 1096, 1163, 1173, 1184, 1186, 1205, 1237, 1246, 1319, 1323, 1349, 1410, 1467, 1487, 1491, 1499, 1523, 1530, 1645, 1650, 1834, 3005, 3009, 3092, 3105, 3153, 3188, 3197, 3207, 3214, 3220
Zero-point energy: 4.782 eV
Entropy at 298.15 K (vibrations below 60 cm^-1 counted as 60): 442.8 J/(mol K)
Rotational constants (GHz): 2.992, 0.430, 0.412

22
COCC(=O)Oc1ccccc1
C -1.9591 -1.7535 0.1073
H -1.3643 -2.6234 -0.1960
C 0.2145 1.9704 -0.6637
C 2.4834 2.6689 -1.1007
H 3.2163 3.4571 -1.1921
O -0.3230 -0.3819 -0.8414
H -2.6155 -1.4990 -0.7240
H 0.8738 4.0039 -0.6139
C -1.0080 -0.5901 0.3149
H -0.8101 2.1962 -0.4105
H -1.6023 -3.6008 1.9011
C 1.1656 2.9766 -0.7776
C 1.9120 0.3294 -1.1945
H -1.2616 -2.0222 2.6611
H -2.7659 -2.8863 3.0382
O -2.7540 -2.0227 1.2156
H 3.8754 1.1005 -1.5627
H 2.1756 -0.7058 -1.3544
C 2.8541 1.3458 -1.3094
C 0.6059 0.6571 -0.8735
C -2.0437 -2.6656 2.2587
O -0.8692 0.0455 1.3176

## CP(C)CC(=O)Oc1ccccc1, C10H13O2P

Vibrational wavenumbers, cm⁻¹: 26, 41, 49, 76, 125, 160, 190, 216, 235, 259, 275, 313, 351, 413, 418, 504, 529, 599, 623, 682, 700, 716, 727, 757, 785, 792, 832, 841, 854, 907, 930, 937, 963, 976, 982, 1003, 1021, 1044, 1095, 1127, 1172, 1184, 1210, 1236, 1276, 1322, 1323, 1337, 1348, 1454, 1463, 1468, 1480, 1481, 1490, 1530, 1644, 1648, 1796, 3028, 3034, 3079, 3116, 3124, 3129, 3130, 3144, 3187, 3195, 3205, 3212, 3218
Zero-point energy: 5.687 eV
Entropy at 298.15 K (vibrations below 60 cm^-1 counted as 60): 485.2 J/(mol K)
Rotational constants (GHz): 1.679, 0.368, 0.340

26
CP(C)CC(=O)Oc1ccccc1
H -2.3364 -0.9735 -3.4958
H 4.7324 0.8166 1.6162
C -1.4798 -2.0965 -0.8450
H -1.3293 0.2185 -2.6407
C -1.1002 0.8109 0.0667
H -0.5160 -1.6166 -1.0202
C 0.9385 0.3906 1.1758
O -0.4354 0.1800 1.0788
C 1.7633 -0.7141 1.0432
C 1.4472 1.6465 1.4684
C 3.6660 0.6954 1.4932
C 2.8201 1.7925 1.6259
O -0.5695 1.5484 -0.7191
C -2.5335 0.3980 0.0512
H 3.7872 -1.4128 1.1045
C 3.1361 -0.5564 1.2043
H 3.2286 2.7670 1.8518
H -1.5163 -2.4604 0.1810
H -3.0237 0.5790 -3.0212
H -1.5714 -2.9526 -1.5126
H 0.7805 2.4903 1.5624
H -2.8430 0.0591 1.0373
H 1.3277 -1.6784 0.8249
P -2.8991 -0.9733 -1.1589
H -3.1445 1.2473 -0.2496
C -2.3295 -0.2055 -2.7224

## C[Si](C)(C)CC(=O)Oc1ccccc1, C11H16O2Si

Vibrational wavenumbers, cm⁻¹: 16, 25, 32, 74, 111, 122, 141, 156, 160, 166, 184, 216, 223, 257, 272, 357, 397, 418, 505, 531, 574, 622, 651, 680, 686, 697, 701, 715, 722, 735, 762, 809, 818, 840, 844, 872, 878, 889, 916, 952, 980, 1001, 1021, 1045, 1096, 1102, 1162, 1172, 1185, 1239, 1260, 1292, 1295, 1301, 1323, 1349, 1450, 1456, 1457, 1459, 1469, 1470, 1475, 1490, 1530, 1643, 1649, 1799, 3028, 3028, 3029, 3068, 3111, 3111, 3113, 3114, 3115, 3116, 3135, 3186, 3195, 3205, 3213, 3219
Zero-point energy: 6.626 eV
Entropy at 298.15 K (vibrations below 60 cm^-1 counted as 60): 535.8 J/(mol K)
Rotational constants (GHz): 1.471, 0.291, 0.286

30
C[Si](C)(C)CC(=O)Oc1ccccc1
H -0.1083 -3.5323 -2.8531
H 1.5874 0.7195 -0.7996
C -0.1384 -2.2248 -1.1614
H 0.1693 -5.5861 -1.5024
H 1.0132 3.7657 2.1427
C -0.0530 -3.4683 -1.7759
C 1.7456 1.6326 -0.2243
O -2.0269 -0.3095 -0.0557
H -1.1653 1.8741 -1.7807
O -0.0691 -0.9392 0.8937
H 2.3408 2.3145 -0.8336
H -1.8218 3.3022 -0.9912
C 0.4224 3.9738 1.2499
C -0.8417 1.2230 1.3614
C 0.0831 -3.2965 0.9954
C 0.1725 -4.5348 0.3689
Si 0.1273 2.4238 0.2556
C -1.0945 -0.0627 0.6599
H -0.2724 1.0529 2.2744
H -1.8012 1.6786 1.6028
H -0.3460 3.4309 -1.9497
H 0.2959 -5.4273 0.9654
H 2.3318 1.3675 0.6562
C -0.0720 -2.1568 0.2231
H -0.2666 -1.3253 -1.7437
H 0.9626 4.7144 0.6584
C 0.1026 -4.6236 -1.0163
H 0.1368 -3.2024 2.0701
C -0.8953 2.7917 -1.2569
H -0.5190 4.4242 1.5667